## Calculated electron affinities of radicals (isolated molecules, 298.15 K, machine-learned potential, ±2 kJ/mol)

{"radical": "[O]OCC=Cc1cccs1", "anion": "[O-]OCC=Cc1cccs1", "electron_affinity_kj_per_mol": 147.2}
{"radical": "[CH2]C(=O)NC=CCl", "anion": "[CH2-]C(=O)NC=CCl", "electron_affinity_kj_per_mol": 201.1}
{"radical": "C=CC([O])C=C", "anion": "C=CC([O-])C=C", "electron_affinity_kj_per_mol": 218.8}
{"radical": "CC(=O)[N]C=CCl", "anion": "CC(=O)[N-]C=CCl", "electron_affinity_kj_per_mol": 255.4}
{"radical": "[NH]C(=O)c1cc(O)cc(Cl)n1", "anion": "[NH-]C(=O)c1cc(O)cc(Cl)n1", "electron_affinity_kj_per_mol": 312.2}
{"radical": "NC(=O)c1cc([O])cc(Cl)n1", "anion": "NC(=O)c1cc([O-])cc(Cl)n1", "electron_affinity_kj_per_mol": 354.0}